Computed vibrations (isolated molecules, harmonic)

CC(=O)N[C@@]1(CCO)CCCc2cc(/C=C/N3CCC3)ccc21, C19H26N2O2

Frequencies (harmonic, cm-1): 7, 22, 30, 50, 68, 71, 78, 88, 109, 132, 145, 168, 179, 189, 198, 222, 241, 248, 292, 312, 330, 346, 360, 390, 406, 444, 448, 471, 487, 502, 506, 518, 544, 563, 600, 626, 642, 654, 703, 729, 745, 761, 807, 818, 823, 853, 864, 869, 888, 899, 918, 932, 950, 958, 959, 962, 977, 997, 1009, 1018, 1026, 1032, 1059, 1069, 1091, 1112, 1122, 1138, 1145, 1148, 1152, 1156, 1179, 1207, 1215, 1220, 1225, 1227, 1237, 1266, 1275, 1291, 1293, 1308, 1310, 1322, 1327, 1335, 1342, 1354, 1362, 1373, 1385, 1389, 1396, 1402, 1408, 1451, 1455, 1471, 1479, 1481, 1494, 1495, 1498, 1509, 1511, 1530, 1535, 1539, 1557, 1608, 1655, 1693, 1717, 3001, 3002, 3014, 3016, 3024, 3046, 3055, 3056, 3071, 3087, 3091, 3092, 3096, 3097, 3104, 3114, 3137, 3151, 3154, 3158, 3162, 3166, 3169, 3182, 3633, 3759
Zero-point energy: 1115 kJ/mol
Entropy at 298.15 K (vibrations below 60 cm^-1 counted as 60): 656.7 J/(mol K)
Rotational constants (GHz): 0.596, 0.102, 0.096

CC(=O)N[C@@]1(CCO)CCCc2cc(/C=C\N3CCC3)ccc21, C19H26N2O2

Frequencies (harmonic, cm-1): 19, 24, 41, 46, 63, 70, 83, 91, 114, 119, 138, 173, 189, 204, 209, 227, 243, 263, 286, 310, 329, 348, 364, 398, 434, 449, 463, 478, 491, 507, 521, 534, 561, 602, 613, 620, 645, 652, 707, 729, 739, 752, 764, 804, 821, 851, 867, 870, 890, 912, 921, 938, 946, 956, 960, 965, 974, 999, 1009, 1019, 1026, 1032, 1060, 1069, 1090, 1111, 1116, 1142, 1145, 1146, 1148, 1152, 1172, 1197, 1208, 1218, 1221, 1226, 1232, 1243, 1264, 1276, 1293, 1295, 1309, 1310, 1325, 1334, 1345, 1352, 1369, 1373, 1385, 1396, 1402, 1408, 1448, 1450, 1454, 1471, 1480, 1481, 1494, 1496, 1498, 1509, 1510, 1530, 1534, 1538, 1557, 1606, 1655, 1682, 1718, 3003, 3008, 3017, 3023, 3024, 3047, 3056, 3056, 3072, 3088, 3091, 3093, 3096, 3099, 3106, 3113, 3142, 3146, 3149, 3158, 3165, 3168, 3180, 3184, 3634, 3763
Zero-point energy: 1115 kJ/mol
Entropy at 298.15 K (vibrations below 60 cm^-1 counted as 60): 652.3 J/(mol K)
Rotational constants (GHz): 0.527, 0.128, 0.123

OB(O)c1ncc2cccc(CCc3ncon3)c2n1, C12H11BN4O3

Frequencies (harmonic, cm-1): 34, 38, 69, 75, 94, 115, 121, 134, 184, 216, 262, 290, 297, 354, 388, 414, 444, 469, 494, 516, 530, 554, 596, 624, 633, 653, 661, 681, 716, 727, 749, 765, 787, 844, 860, 882, 897, 916, 928, 946, 956, 975, 977, 991, 997, 1038, 1044, 1078, 1084, 1099, 1147, 1155, 1179, 1197, 1235, 1250, 1279, 1303, 1319, 1330, 1353, 1364, 1385, 1409, 1418, 1452, 1480, 1487, 1495, 1507, 1511, 1533, 1606, 1613, 1630, 1658, 3061, 3066, 3115, 3126, 3149, 3171, 3183, 3205, 3276, 3778, 3807
Zero-point energy: 613 kJ/mol
Entropy at 298.15 K (vibrations below 60 cm^-1 counted as 60): 534.7 J/(mol K)
Rotational constants (GHz): 0.453, 0.366, 0.242